Enthalpies of isomers (computed, isolated molecules, 298.15 K)

C15H15N (±0.3 kcal/mol):

| isomer | ΔH relative to the lowest isomer listed (kcal/mol) |
| --- | --- |
| C#CC[C@H]1C=C[C@@H](c2ccc(N)cc2)C=C1 | 0.0 |
| C#CC[C@H]1C=C[C@H](c2ccc(N)cc2)C=C1 | 0.1 |

C7H8S (±0.4 kcal/mol):

| isomer | ΔH relative to the lowest isomer listed (kcal/mol) |
| --- | --- |
| CSc1ccccc1 | 0.0 |
| C#CCC#CCSC | 82.2 |
| CC#CC1=C[C@@H]1SC | 91.2 |

C8H13N5O (±0.6 kcal/mol):

| isomer | ΔH relative to the lowest isomer listed (kcal/mol) |
| --- | --- |
| O=C(Nc1nnc[nH]1)[C@@H]1CCCNC1 | 0.0 |
| O=C(NC1CCNCC1)c1c[nH]nn1 | 13.1 |
| O=C(Cc1nnn[nH]1)NC1CCCC1 | 14.9 |
| CC(=O)N[C@@H]1C[C@H]1NCc1nnc[nH]1 | 20.2 |
| CC[C@@H](COC)c1nc(N)nn1C#N | 29.8 |
| N/C=C\[C@@H]1NCc2[nH]nnc2[C@H]1CO | 37.9 |
| O/N=C\n1cnc2c1CCCNCN2 | 50.8 |
| c1nonc1/N=N/[C@@H]1CCCCNC1 | 96.3 |

C7H14N2O (±0.2 kcal/mol):

| isomer | ΔH relative to the lowest isomer listed (kcal/mol) |
| --- | --- |
| CN(C)C/C=C/C(=O)CN | 0.0 |
| CN(C)C/C=C\C(=O)CN | 1.3 |

C16H17NO (±0.8 kcal/mol):

| isomer | ΔH relative to the lowest isomer listed (kcal/mol) |
| --- | --- |
| O=CN(CCc1ccccc1)Cc1ccccc1 | 0.0 |
| Nc1ccc(C[C@@H](CC=O)c2ccccc2)cc1 | 5.5 |
| Cc1ccc(C[C@@H](CC=O)c2ccncc2)cc1 | 9.7 |
| c1ccc([C@@H]2CN(c3ccccc3)CCO2)cc1 | 24.1 |
| N#Cc1ccc([C@@H]2CC[C@@H](C3CCC3)C2=O)cc1 | 25.1 |
| C=C/C=C(\C(=O)c1ccc(C#N)cc1)C(C)(C)C | 30.3 |
| Cc1ccc(C[C@@H](Cc2ccccc2)N=O)cc1 | 51.2 |
| Cc1ccc([C@@H](CCc2ccccc2)N=O)cc1 | 51.3 |

C18H31N3O (±0.3 kcal/mol):

| isomer | ΔH relative to the lowest isomer listed (kcal/mol) |
| --- | --- |
| CC[C@@H](O)[C@@H](c1nc[nH]n1)[C@H](C)[C@]12CCCC[C@H]1CCCC2 | 0.0 |
| CC[C@@H](O)[C@H](c1nc[nH]n1)[C@@H](C)[C@]12CCCC[C@@H]1CCCC2 | 2.6 |
| CC[C@@H](O)[C@@H](c1nc[nH]n1)[C@@H](C)[C@]12CCCC[C@@H]1CCCC2 | 4.2 |
| CC[C@@H](O)[C@@H](c1nc[nH]n1)[C@@H](C)[C@]12CCCC[C@H]1CCCC2 | 4.8 |

C17H29NSi (±0.3 kcal/mol):

| isomer | ΔH relative to the lowest isomer listed (kcal/mol) |
| --- | --- |
| C[Si](C)(C)[C@@]12CCCCCC[C@@H]1CCc1cc[nH]c12 | 0.0 |
| C[Si](C)(C)[C@@]12CCCCCC[C@H]1CCc1cc[nH]c12 | 0.1 |

C15H25N3 (±0.3 kcal/mol):

| isomer | ΔH relative to the lowest isomer listed (kcal/mol) |
| --- | --- |
| C(=N\[C@@H]1CCC[C@@H]2CC[C@@H]21)/N1CN[C@@H]2CCC[C@@H]21 | 0.0 |
| C(=N/[C@@H]1CCC[C@@H]2CC[C@@H]21)/N1CN[C@H]2CCC[C@H]21 | 9.1 |
| C(=N/[C@@H]1CCC[C@H]2CC[C@H]21)/N1CN[C@@H]2CCC[C@H]21 | 20.3 |
| C(=N/[C@@H]1CCC[C@@H]2CC[C@H]21)/N1CN[C@@H]2CCC[C@H]21 | 23.5 |